**Computed binding of pairs of molecules (isolated molecules, best geometry found, against the relaxed molecules far apart, ±0.4 kJ/mol)**

pair	energy gained on contact (kJ/mol)	closest contact
C1COC1 with dimethyl ether (COC)	17	O···H 2.41 Å
thiophene (c1ccsc1) with hydrogen cyanide (C#N)	17	C···H 2.55 Å
chloromethane (CCl) with phenol (Oc1ccccc1)	22	Cl···H 2.46 Å
FC/N=C/Br with pyrrole (c1cc[nH]c1)	23	H···N 2.68 Å